**Conformers, computed (isolated molecules, atoms numbered as in the SMILES, hydrogens last, ±0.1 kcal/mol)**

**C=Cn1ccc2c1[C@@H]1CCCC[C@]21[Si](C)(C)C**

conformer  shape                                     energy above the lowest (kcal/mol)
1          C1-C2-N3-C4 -179°; C12-C13-Si14-C15 179°  0.00
2          C1-C2-N3-C4 -1°; C12-C13-Si14-C15 179°    1.36
3          C1-C2-N3-C4 -177°; C12-C13-Si14-C15 -63°  1.61
4          C1-C2-N3-C4 4°; C12-C13-Si14-C15 -64°     2.87

**C=Cn1ccc2c1C[C@@H]([Si@@](C)(CB(O)O)CC(F)(F)F)C2**

conformer  shape                                                                                                    energy above the lowest (kcal/mol)
1          C1-C2-N3-C4 3°; C8-C9-Si10-C11 -166°; C9-Si10-C12-B13 174°; Si10-C12-B13-O14 90°; C12-B13-O14-H35 -178°  0.00
2          C1-C2-N3-C4 -1°; C8-C9-Si10-C11 -62°; C9-Si10-C12-B13 -174°; Si10-C12-B13-O14 105°; C12-B13-O14-H35 4°   0.72
3          C1-C2-N3-C4 175°; C8-C9-Si10-C11 -69°; C9-Si10-C12-B13 41°; Si10-C12-B13-O14 89°; C12-B13-O14-H35 5°     0.84
4          C1-C2-N3-C4 2°; C8-C9-Si10-C11 175°; C9-Si10-C12-B13 53°; Si10-C12-B13-O14 -107°; C12-B13-O14-H35 179°   3.51
5          C1-C2-N3-C4 1°; C8-C9-Si10-C11 -64°; C9-Si10-C12-B13 -108°; Si10-C12-B13-O14 82°; C12-B13-O14-H35 -179°  4.46

**C=Cn1ccc2c1CCC[C@@H]2/N=N/c1ccn(C(N)=O)c1**

conformer  shape                                                                                                   energy above the lowest (kcal/mol)
1          C1-C2-N3-C4 0°; C10-C11-N12-N13 135°; N12-N13-C14-C15 0°; C16-N17-C18-N19 -171°; N17-C18-N19-H36 27°    0.00
2          C1-C2-N3-C4 2°; C10-C11-N12-N13 124°; N12-N13-C14-C15 -1°; C16-N17-C18-N19 -171°; N17-C18-N19-H36 27°   0.41
3          C1-C2-N3-C4 -1°; C10-C11-N12-N13 125°; N12-N13-C14-C15 -2°; C16-N17-C18-N19 171°; N17-C18-N19-H36 -27°  0.43
4          C1-C2-N3-C4 1°; C10-C11-N12-N13 131°; N12-N13-C14-C15 0°; C16-N17-C18-N19 172°; N17-C18-N19-H36 -27°    0.45

**C=Cn1cccc1/C=N/c1cc2c(c3c1COCC3)CN2**

conformer  shape                                                  energy above the lowest (kcal/mol)
1          C1-C2-N3-C4 -5°; C6-C7-C8-N9 -178°; C8-N9-C10-C11 42°  0.00
2          C1-C2-N3-C4 12°; C6-C7-C8-N9 -178°; C8-N9-C10-C11 43°  0.00
3          C1-C2-N3-C4 5°; C6-C7-C8-N9 179°; C8-N9-C10-C11 -43°   0.28
4          C1-C2-N3-C4 3°; C6-C7-C8-N9 -5°; C8-N9-C10-C11 -43°    3.13

**C=Cn1ccnc1/C=C/N1CCCC1**

conformer  shape                                                  energy above the lowest (kcal/mol)
1          C1-C2-N3-C4 0°; N6-C7-C8-C9 0°; C8-C9-N10-C11 -177°    0.00
2          C1-C2-N3-C4 -145°; N6-C7-C8-C9 13°; C8-C9-N10-C11 -4°  1.84
3          C1-C2-N3-C4 27°; N6-C7-C8-C9 -144°; C8-C9-N10-C11 -8°  2.21

**C=Cn1ccnn1**

conformer  shape              energy above the lowest (kcal/mol)
1          C1-C2-N3-C4 0°     0.00
2          C1-C2-N3-C4 -180°  0.60